Bonds broken and formed, computed (isolated molecules, 298.15 K, bond dissociation enthalpies in kJ/mol, ±1.9 kJ/mol)

nitrocyclopropane (O=[N+]([O-])C1CC1) + chlorine (ClCl) → hydrogen chloride (Cl) + O=[N+]([O-])C1(Cl)CC1: ΔH -81.5 kJ/mol
  broken: H-C in nitrocyclopropane (O=[N+]([O-])C1CC1) 470.0, Cl-Cl in chlorine (ClCl) 242.0
  formed: H-Cl in hydrogen chloride (Cl) 431.1, C-Cl in O=[N+]([O-])C1(Cl)CC1 362.4